Calculated conformers (gas phase, atoms numbered as in the SMILES, hydrogens last, from a machine-learned potential, ±0.1 kcal/mol)

C1CNC[C@@H]2N[C@@H]3OCOC[C@@H]3[C@@H]2C1:

conformer: shape | ΔE (kcal/mol)
1: N6 on C7 equatorial; C13 on C12 axial | 0.00
2: differs in other angles | 4.84
3: N6 on C7 axial; C13 on C12 equatorial | 5.46
4: differs in other angles | 6.93

C1CNC[C@@H]2N[C@@H]3OCOC[C@@H]3[C@H]2C1:

1: N6 on C7 equatorial; C13 on C12 axial | 0.00
2: N6 on C7 axial; C13 on C12 equatorial | 0.60
3: differs in other angles | 3.50
4: differs in other angles | 4.93

C1CNC[C@@H]2N[C@@H]3OCOC[C@H]3[C@H]2C1:

1: N6 on C7 equatorial; C13 on C12 equatorial | 0.00
2: N6 on C7 equatorial; C13 on C12 equatorial | 0.11
3: differs in other angles | 3.95
4: differs in other angles | 4.33
5: differs in other angles | 5.69

C1CNC[C@@H]2N[C@H]3OCOC[C@@H]3[C@@H]2C1:

1: N6 on C7 equatorial; C13 on C12 equatorial | 0.00
2: N6 on C7 equatorial; C13 on C12 equatorial | 3.96
3: N6 on C7 equatorial; C13 on C12 equatorial | 3.98
4: N6 on C7 equatorial; C13 on C12 equatorial | 5.48
5: differs in other angles | 5.65

C1CNC[C@@H]2NCC[C@H]2C1:

1: differs in other angles | 0.00
2: differs in other angles | 0.85

C1CNC[C@@H]2NCCC[C@@H]2C1:

1: C4 on C5 equatorial; C11 on C10 axial | 0.00
2: C4 on C5 equatorial; C11 on C10 axial | 2.13
3: C4 on C5 equatorial; C11 on C10 axial | 3.51
4: differs in other angles | 3.62
5: differs in other angles | 5.65